## Bonds broken and formed (calculated, gas phase, 298.15 K, bond dissociation enthalpies in kcal/mol, machine-learned potential, ±0.5 kcal/mol)

C=CCSC=CC(F)F + OO -> C=CO + OCSC=CC(F)F: ΔH -53.4 kcal/mol
  broken: C-C in C=CCSC=CC(F)F 94.8, O-O in OO 50.1
  formed: C-O in C=CO 109.7, C-O in OCSC=CC(F)F 88.6